**Computed effects of one substituent (gas phase, 298.15 K, ±1.8 kJ/mol)**

Bond dissociation enthalpy:

| substituent | molecule | product | bond dissociation enthalpy (kJ/mol) |
| --- | --- | --- | --- |
| methyl | C#CCCCCC | C#C[CH2] + [CH2]CCC | 328.3 |
| benzyl | C#CCCCCCc1ccccc1 | C#C[CH2] + [CH2]CCCc1ccccc1 | 328.6 |
| mercapto | C#CCCCCS | C#C[CH2] + [CH2]CCS | 328.9 |
| isopropyl | C#CCCCCC(C)C | C#C[CH2] + [CH2]CCC(C)C | 328.9 |
| aminomethyl | C#CCCCCCN | C#C[CH2] + [CH2]CCCN | 329.0 |
| vinyl | C#CCCCCC=C | C#C[CH2] + [CH2]CCC=C | 329.6 |
| tert-butyl | C#CCCCCC(C)(C)C | C#C[CH2] + [CH2]CCC(C)(C)C | 329.6 |
| formyl | C#CCCCCC=O | C#C[CH2] + [CH2]CCC=O | 329.8 |
| methylthio | C#CCCCCSC | C#C[CH2] + [CH2]CCSC | 330.2 |
| fluoro | C#CCCCCF | C#C[CH2] + [CH2]CCF | 330.4 |
| dimethylphosphoryl | C#CCCCCP(C)(C)=O | C#C[CH2] + [CH2]CCP(C)(C)=O | 330.5 |
| carboxy | C#CCCCCC(=O)O | C#C[CH2] + [CH2]CCC(=O)O | 330.5 |
| methoxy | C#CCCCCOC | C#C[CH2] + [CH2]CCOC | 330.5 |
| hydroxy | C#CCCCCO | C#C[CH2] + [CH2]CCO | 330.6 |
| carbamoyl | C#CCCCCC(N)=O | C#C[CH2] + [CH2]CCC(N)=O | 331.3 |
| cyano | C#CCCCCC#N | C#C[CH2] + [CH2]CCC#N | 331.5 |
| chloro | C#CCCCCCl | C#C[CH2] + [CH2]CCCl | 331.6 |
| methoxycarbonyl | C#CCCCCC(=O)OC | C#C[CH2] + [CH2]CCC(=O)OC | 331.6 |
| bromo | C#CCCCCBr | C#C[CH2] + [CH2]CCBr | 331.7 |
| methylsulfonyl | C#CCCCCS(C)(=O)=O | C#C[CH2] + [CH2]CCS(C)(=O)=O | 332.9 |

| substituent | molecule | product | bond dissociation enthalpy (kJ/mol) |
| --- | --- | --- | --- |
| 2-furyl | C=C=Cc1ccco1 | C=C=[C]c1ccco1 + [H] | 359.9 |
| 4-(trifluoromethyl)phenyl | C=C=Cc1ccc(C(F)(F)F)cc1 | C=C=[C]c1ccc(C(F)(F)F)cc1 + [H] | 364.1 |
| methyl | C=C=CC | C=C=[C]C + [H] | 366.0 |
| 4-pyridyl | C=C=Cc1ccncc1 | C=C=[C]c1ccncc1 + [H] | 366.1 |
| mercapto | C=C=CS | C=C=[C]S + [H] | 367.0 |
| methylthio | C=C=CSC | C=C=[C]SC + [H] | 367.5 |
| allyl | C=C=CCC=C | C=C=[C]CC=C + [H] | 368.5 |
| isopropyl | C=C=CC(C)C | C=C=[C]C(C)C + [H] | 369.8 |
| 2-oxopropyl | C=C=CCC(C)=O | C=C=[C]CC(C)=O + [H] | 370.7 |
| tert-butyl | C=C=CC(C)(C)C | C=C=[C]C(C)(C)C + [H] | 371.0 |
| amino | C=C=CN | C=C=[C]N + [H] | 372.9 |
| methoxymethyl | C=C=CCOC | C=C=[C]COC + [H] | 376.5 |
| hydroxymethyl | C=C=CCO | C=C=[C]CO + [H] | 377.8 |
| acetamido | C=C=CNC(C)=O | C=C=[C]NC(C)=O + [H] | 383.9 |
| acetyl | C=C=CC(C)=O | C=C=[C]C(C)=O + [H] | 387.0 |
| trifluoromethyl | C=C=CC(F)(F)F | C=C=[C]C(F)(F)F + [H] | 394.2 |
| phenoxy | C=C=COc1ccccc1 | C=C=[C]Oc1ccccc1 + [H] | 396.1 |
| bromo | C=C=CBr | C=C=[C]Br + [H] | 396.2 |
| methylsulfonyl | C=C=CS(C)(=O)=O | C=C=[C]S(C)(=O)=O + [H] | 397.1 |
| hydroxy | C=C=CO | C=C=[C]O + [H] | 401.6 |

Deprotonation enthalpy:

| substituent | molecule | product | deprotonation enthalpy (kJ/mol) |
| --- | --- | --- | --- |
| nitro | CCOC[N+](=O)[O-] | CCO[CH-][N+](=O)[O-] | 1495.1 |
| formyl | CCOCC=O | CCO[CH-]C=O | 1515.6 |
| acetyl | CCOCC(C)=O | CCO[CH-]C(C)=O | 1529.6 |
| carboxy | CCOCC(=O)O | CCO[CH-]C(=O)O | 1542.5 |
| methylsulfonyl | CCOCS(C)(=O)=O | CCO[CH-]S(C)(=O)=O | 1543.7 |
| methoxycarbonyl | CCOCC(=O)OC | CCO[CH-]C(=O)OC | 1555.2 |
| cyano | CCOCC#N | CCO[CH-]C#N | 1564.5 |
| carbamoyl | CCOCC(N)=O | CCO[CH-]C(N)=O | 1576.9 |